# Computed proton affinities (isolated molecules, 298.15 K, ±1.9 kJ/mol)

## CC(C)(CO)CC(N)=O

ion formed	atom	proton affinity (kJ/mol)
CC(C)(CO)CC(N)=[OH+]	O	938.2

## CC(C)(CO)CC1CC1

ion formed	atom	proton affinity (kJ/mol)
CC(C)(C[OH2+])CC1CC1	O	840.0

## CC(C)(CO)CC=O

ion formed	atom	proton affinity (kJ/mol)
CC(C)(CO)CC=[OH+]	O	880.2

## CC(C)(CO)CCN

ion formed	atom	proton affinity (kJ/mol)
CC(C)(CO)CC[NH3+]	N	964.5

## CC(C)(CO)CCO

ion formed	atom	proton affinity (kJ/mol)
CC(C)(C[OH2+])CCO	O	889.3

## CC(C)(CO)CCl

ion formed	atom	proton affinity (kJ/mol)
CC(C)(C[OH2+])CCl	O	814.4

## CC(C)(CO)CF

ion formed	atom	proton affinity (kJ/mol)
CC(C)(C[OH2+])CF	O	817.0

## CC(C)(CO)CO

ion formed	atom	proton affinity (kJ/mol)
CC(C)(CO)C[OH2+]	O	863.0